Relaxed molecules: computed positions (pm); atoms in no particular order

| atom | x (pm) | y (pm) | z (pm) |
| --- | --- | --- | --- |
| C1 | -3.4 | -145.3 | 129.6 |
| H2 | -51.0 | -125.3 | -81.0 |
| H3 | 120.9 | -119.3 | -44.3 |
| H4 | -201.5 | 210.0 | -106.7 |
| O5 | 16.2 | 129.1 | 90.7 |
| H6 | 93.2 | -14.4 | 230.4 |
| C7 | 18.9 | 62.4 | -10.8 |
| C8 | 16.7 | 129.9 | -145.9 |
| O9 | 98.2 | -110.0 | 221.2 |
| H10 | -4.4 | -254.0 | 124.9 |
| H11 | 57.2 | 230.3 | -138.1 |
| H12 | -101.3 | -112.1 | 165.2 |
| C13 | 22.2 | -88.3 | -8.7 |
| S14 | -154.4 | 134.6 | -206.7 |
| H15 | 72.3 | 72.5 | -219.8 |

SMILES: O=C(CS)CCO

| atom | x (pm) | y (pm) | z (pm) |
| --- | --- | --- | --- |
| H1 | -287.1 | -149.9 | -230.5 |
| C2 | -211.7 | -210.7 | -182.1 |
| H3 | -144.5 | 35.3 | -228.4 |
| C4 | -142.0 | -422.4 | -94.7 |
| C5 | -59.5 | -9.0 | -176.1 |
| H6 | 39.5 | 273.6 | 272.0 |
| C7 | 91.6 | 133.7 | -33.0 |
| C8 | -101.9 | 153.5 | 164.9 |
| C9 | -127.1 | 80.5 | 49.6 |
| H10 | 101.5 | -191.8 | -56.8 |
| H11 | 26.2 | -1.6 | -243.2 |
| C12 | 6.2 | -234.6 | -85.3 |
| H13 | -222.2 | 30.4 | 37.3 |
| C14 | 118.3 | 207.2 | 83.0 |
| H15 | 168.7 | 127.8 | -108.6 |
| C16 | -239.0 | -344.7 | -156.0 |
| H17 | -177.6 | 161.0 | 241.6 |
| C18 | 281.0 | 352.7 | 220.6 |
| Cl19 | -174.2 | -589.4 | -62.4 |
| C20 | -19.1 | -368.3 | -58.7 |
| C21 | -30.5 | 70.3 | -51.0 |
| H22 | -333.9 | -388.4 | -183.1 |
| H23 | 272.0 | 290.2 | 309.3 |
| C24 | -89.3 | -154.1 | -147.7 |
| H25 | 55.2 | -430.5 | -10.9 |
| C26 | 20.8 | 217.1 | 181.8 |
| H27 | 381.8 | 392.5 | 213.9 |
| O28 | 335.0 | 262.1 | 8.0 |
| H29 | 209.9 | 434.7 | 230.7 |
| C30 | 252.0 | 272.9 | 96.0 |

SMILES: CC(=O)c1cccc(Cc2ccc(Cl)cc2)c1